**Electron affinities of radicals (computed, isolated molecules, 298.15 K, ±2 kJ/mol)**

radical: anion | electron affinity (kJ/mol)
[C]#CC(N)C(=O)NCO: [C-]#CC(N)C(=O)NCO | 358
C#C[C](N)C(=O)NCO: C#C[C-](N)C(=O)NCO | 151
C#CC([NH])C(=O)NCO: C#CC([NH-])C(=O)NCO | 192
C#CC(N)C(=O)[N]CO: C#CC(N)C(=O)[N-]CO | 320
C#CC(N)C(=O)NC[O]: C#CC(N)C(=O)NC[O-] | 255
COc1ccc(CSSC[S])cc1: COc1ccc(CSSC[S-])cc1 | 258